Calculated enthalpies of homolysis of O=C(O)C(=O)CF (isolated molecules, 298.15 K, some bonds left out, machine-learned potential, ±0.4 kcal/mol)

bond: radicals formed; enthalpy of homolysis (kcal/mol)
C-O: O=[C]C(=O)CF + hydroxyl radical, [OH]; 106.5
C-C: O=[C]O + O=[C]CF; 79.8
C-C: O=[C]C(=O)O + [CH2]F; 84.5
C-F: [CH2]C(=O)C(=O)O + fluorine atom, [F]; 99.9
C-H: O=C(O)C(=O)[CH]F + hydrogen atom, [H]; 88.6